# Calculated conformers of C[S@@](=O)[C@H](C=O)C[Si](C)(C)C (isolated molecules, atoms numbered as in the SMILES, hydrogens last, from a machine-learned potential, ±0.4 kJ/mol)

| conformer | shape | relative energy (kJ/mol) |
| --- | --- | --- |
| 1 | C1-S2-C4-C5 70°; S2-C4-C5-O6 -109°; S2-C4-C7-Si8 -153°; C4-C7-Si8-C9 -175° | 0.0 |
| 2 | C1-S2-C4-C5 -57°; S2-C4-C5-O6 102°; S2-C4-C7-Si8 -172°; C4-C7-Si8-C9 177° | 0.3 |
| 3 | C1-S2-C4-C5 -51°; S2-C4-C5-O6 109°; S2-C4-C7-Si8 -62°; C4-C7-Si8-C9 -38° | 2.4 |
| 4 | C1-S2-C4-C5 -160°; S2-C4-C5-O6 -120°; S2-C4-C7-Si8 -151°; C4-C7-Si8-C9 -53° | 3.8 |
| 5 | C1-S2-C4-C5 79°; S2-C4-C5-O6 -111°; S2-C4-C7-Si8 -63°; C4-C7-Si8-C9 89° | 5.5 |